Reaction enthalpies from bond strengths (calculated, gas phase, 298.15 K, bond dissociation enthalpies in kcal/mol, ±0.6 kcal/mol):

CC(C)COC(=O)NCC1CC1 + F (hydrogen fluoride) → CC(C)CF + O=C(O)NCC1CC1
Broken: C-O in CC(C)COC(=O)NCC1CC1 89.8, F-H in F (hydrogen fluoride) 136.3
Formed: C-F in CC(C)CF 113.2, O-H in O=C(O)NCC1CC1 109.9
ΔH = 226.1 - 223.1 = 3.0 kcal/mol